Bond dissociation enthalpy by substituent (calculated, isolated molecules, 298.15 K, machine-learned potential, ±1.9 kJ/mol)

substituent: molecule | product | bond dissociation enthalpy (kJ/mol)
carboxymethyl: NCCC(CO)CC(=O)O | NCCC([CH]O)CC(=O)O + [H] | 395.6
phenoxy: NCCC(CO)Oc1ccccc1 | NCCC([CH]O)Oc1ccccc1 + [H] | 394.0
trifluoromethoxy: NCCC(CO)OC(F)(F)F | NCCC([CH]O)OC(F)(F)F + [H] | 397.0
4-(trifluoromethyl)phenyl: NCCC(CO)c1ccc(C(F)(F)F)cc1 | NCCC([CH]O)c1ccc(C(F)(F)F)cc1 + [H] | 389.3
fluoro: NCCC(F)CO | NCCC(F)[CH]O + [H] | 382.3

H: Oc1ccc[nH]1 | Oc1[c]cc[nH]1 + [H] | 502.7
cyano: N#Cc1ccc(O)[nH]1 | N#Cc1c[c]c(O)[nH]1 + [H] | 505.9
vinyl: C=Cc1ccc(O)[nH]1 | C=Cc1c[c]c(O)[nH]1 + [H] | 503.5
methoxy: COc1ccc(O)[nH]1 | COc1c[c]c(O)[nH]1 + [H] | 500.4
phenyl: Oc1ccc(-c2ccccc2)[nH]1 | Oc1[c]cc(-c2ccccc2)[nH]1 + [H] | 503.1